Enthalpies of isomers of C10H10O4, calculated (gas phase, 298.15 K, machine-learned potential, ±1 kJ/mol)

isomer	relative enthalpy (kJ/mol)
O=C(/C=C/C(O)O)Oc1ccccc1	0.0
O=C(/C=C\C(O)O)Oc1ccccc1	3.2